## Calculated effects of one substituent (isolated molecules, 298.15 K, ±2 kJ/mol)

### Bond dissociation enthalpy

substituent: molecule; product; bond dissociation enthalpy (kJ/mol)
- methoxy: CCCNc1cccc(OC)c1; [CH2]CC + COc1cccc([NH])c1; 302.9
- tert-butyl: CCCNc1cccc(C(C)(C)C)c1; [CH2]CC + CC(C)(C)c1cccc([NH])c1; 304.0
- methyl: CCCNc1cccc(C)c1; [CH2]CC + Cc1cccc([NH])c1; 304.4
- dimethylamino: CCCNc1cccc(N(C)C)c1; [CH2]CC + CN(C)c1cccc([NH])c1; 304.9
- ethyl: CCCNc1cccc(CC)c1; [CH2]CC + CCc1cccc([NH])c1; 305.0
- methylthio: CCCNc1cccc(SC)c1; [CH2]CC + CSc1cccc([NH])c1; 305.8
- hydroxy: CCCNc1cccc(O)c1; [CH2]CC + [NH]c1cccc(O)c1; 305.8
- vinyl: C=Cc1cccc(NCCC)c1; C=Cc1cccc([NH])c1 + [CH2]CC; 306.1
- mercapto: CCCNc1cccc(S)c1; [CH2]CC + [NH]c1cccc(S)c1; 308.7
- carbamoyl: CCCNc1cccc(C(N)=O)c1; [CH2]CC + [NH]c1cccc(C(N)=O)c1; 310.0
- carboxy: CCCNc1cccc(C(=O)O)c1; [CH2]CC + [NH]c1cccc(C(=O)O)c1; 312.1
- methylsulfonyl: CCCNc1cccc(S(C)(=O)=O)c1; [CH2]CC + CS(=O)(=O)c1cccc([NH])c1; 316.2

substituent: molecule; product; bond dissociation enthalpy (kJ/mol)
- allyl: C=CC[SiH2]OC[SiH3]; C=CC[SiH2]O[CH][SiH3] + [H]; 379.3
- ethyl: CC[SiH2]OC[SiH3]; CC[SiH2]O[CH][SiH3] + [H]; 379.5
- isopropenyl: C=C(C)[SiH2]OC[SiH3]; C=C(C)[SiH2]O[CH][SiH3] + [H]; 379.5
- H: [SiH3]CO[SiH3]; [SiH3][CH]O[SiH3] + [H]; 380.8
- 4-chlorophenyl: [SiH3]CO[SiH2]c1ccc(Cl)cc1; [SiH3][CH]O[SiH2]c1ccc(Cl)cc1 + [H]; 381.5
- 2-thienyl: [SiH3]CO[SiH2]c1cccs1; [SiH3][CH]O[SiH2]c1cccs1 + [H]; 381.7
- 4-nitrophenyl: O=[N+]([O-])c1ccc([SiH2]OC[SiH3])cc1; O=[N+]([O-])c1ccc([SiH2]O[CH][SiH3])cc1 + [H]; 382.7
- phenoxy: [SiH3]CO[SiH2]Oc1ccccc1; [SiH3][CH]O[SiH2]Oc1ccccc1 + [H]; 383.5

### Deprotonation enthalpy

substituent: molecule; product; deprotonation enthalpy (kJ/mol)
- methylsulfonyl: CS(=O)(=O)CC(N)C#N; CS(=O)(=O)CC([NH-])C#N; 1508.0
- hydroxy: N#CC(N)CO; N#CC([NH-])CO; 1530.8
- trifluoromethyl: N#CC(N)CC(F)(F)F; N#CC([NH-])CC(F)(F)F; 1542.5
- fluoro: N#CC(N)CF; N#CC([NH-])CF; 1553.9
- 2-oxopropyl: CC(=O)CCC(N)C#N; CC(=O)CCC([NH-])C#N; 1554.7
- 2-thienyl: N#CC(N)Cc1cccs1; N#CC([NH-])Cc1cccs1; 1556.0
- 4-fluorophenyl: N#CC(N)Cc1ccc(F)cc1; N#CC([NH-])Cc1ccc(F)cc1; 1559.4
- dihydroxyboryl: N#CC(N)CB(O)O; N#CC([NH-])CB(O)O; 1565.7
- tert-butyl: CC(C)(C)CC(N)C#N; CC(C)(C)CC([NH-])C#N; 1569.5
- 4-aminophenyl: N#CC(N)Cc1ccc(N)cc1; N#CC([NH-])Cc1ccc(N)cc1; 1575.2
- methoxymethyl: COCCC(N)C#N; COCCC([NH-])C#N; 1579.3
- aminomethyl: N#CC(N)CCN; N#CC([NH-])CCN; 1580.9